# Computed bond strengths of c1n[nH]c2c1CCC1CCNCC21 (gas phase, 298.15 K, ±0.6 kcal/mol)

bond  radicals formed                                 bond dissociation enthalpy (kcal/mol)
C-H   c1n[nH]c2c1CCC1CCNC[C]21 + hydrogen atom, [H]   86.7
C-H   [CH]1CC2CCNCC2c2[nH]ncc21 + hydrogen atom, [H]  88.8
C-H   [CH]1CC2CCc3cn[nH]c3C2CN1 + hydrogen atom, [H]  92.0
C-H   [CH]1NCCC2CCc3cn[nH]c3C12 + hydrogen atom, [H]  92.6
N-H   c1n[nH]c2c1CCC1CC[N]CC21 + hydrogen atom, [H]   95.8
C-H   c1n[nH]c2c1CC[C]1CCNCC12 + hydrogen atom, [H]   97.5
C-H   [CH]1Cc2cn[nH]c2C2CNCCC12 + hydrogen atom, [H]  99.3
C-H   [CH]1CNCC2c3[nH]ncc3CCC12 + hydrogen atom, [H]  100.7
N-H   C1=N[N]C2=C1CCC1CCNCC21 + hydrogen atom, [H]    103.4
C-H   [c]1n[nH]c2c1CCC1CCNCC21 + hydrogen atom, [H]   116.6